Conformers (calculated, gas phase, atoms numbered as in the SMILES, hydrogens last, ±0.4 kJ/mol)

**NC(=O)C/C=C/c1cccc(C(N)=O)c1**

conformer: shape, energy above the lowest (kJ/mol)
1: H16-N1-C2-O3 -2°; N1-C2-C4-C5 31°; C2-C4-C5-C6 -111°; C5-C6-C7-C8 -11°; C10-C11-C12-N13 -17°, 0.00
2: H16-N1-C2-O3 177°; N1-C2-C4-C5 31°; C2-C4-C5-C6 -111°; C5-C6-C7-C8 -163°; C10-C11-C12-N13 -158°, 0.44
3: H16-N1-C2-O3 -1°; N1-C2-C4-C5 -143°; C2-C4-C5-C6 129°; C5-C6-C7-C8 -170°; C10-C11-C12-N13 -162°, 2.01
4: H16-N1-C2-O3 177°; N1-C2-C4-C5 138°; C2-C4-C5-C6 -130°; C5-C6-C7-C8 -10°; C10-C11-C12-N13 -18°, 2.13
5: H16-N1-C2-O3 -9°; N1-C2-C4-C5 -106°; C2-C4-C5-C6 121°; C5-C6-C7-C8 7°; C10-C11-C12-N13 -21°, 2.23

**NC(=O)C/C=C\c1cccc(C(N)=O)c1**

1: H16-N1-C2-O3 -166°; N1-C2-C4-C5 -39°; C2-C4-C5-C6 -47°; C5-C6-C7-C8 153°; C10-C11-C12-N13 -156°; hydrogen bond N13-H···O3 2.03 Å, 0.00
2: H16-N1-C2-O3 -6°; N1-C2-C4-C5 -69°; C2-C4-C5-C6 -101°; C5-C6-C7-C8 -140°; C10-C11-C12-N13 168°; hydrogen bond N13-H···O3 2.10 Å, 0.33
3: H16-N1-C2-O3 172°; N1-C2-C4-C5 121°; C2-C4-C5-C6 -113°; C5-C6-C7-C8 -136°; C10-C11-C12-N13 -25°; hydrogen bond N1-H···O14 2.18 Å, 4.18

**NC(=O)C/C=C/c1cccc(CO)c1**

1: H15-N1-C2-O3 -180°; N1-C2-C4-C5 31°; C2-C4-C5-C6 -112°; C5-C6-C7-C8 4°; C10-C11-C12-O13 -134°, 0.00
2: H15-N1-C2-O3 -180°; N1-C2-C4-C5 -28°; C2-C4-C5-C6 109°; C5-C6-C7-C8 170°; C10-C11-C12-O13 -137°, 0.19
3: H15-N1-C2-O3 -3°; N1-C2-C4-C5 30°; C2-C4-C5-C6 -111°; C5-C6-C7-C8 -11°; C10-C11-C12-O13 -164°, 3.00
4: H15-N1-C2-O3 172°; N1-C2-C4-C5 125°; C2-C4-C5-C6 -126°; C5-C6-C7-C8 -13°; C10-C11-C12-O13 136°, 3.41
5: H15-N1-C2-O3 167°; N1-C2-C4-C5 92°; C2-C4-C5-C6 -121°; C5-C6-C7-C8 3°; C10-C11-C12-O13 -136°, 3.68

**NC(=O)C/C=C/c1cccc(N)c1**

1: H14-N1-C2-O3 0°; N1-C2-C4-C5 30°; C2-C4-C5-C6 -111°; C5-C6-C7-C8 -168°; C10-C11-N12-H23 -157°, 0.00
2: H14-N1-C2-O3 0°; N1-C2-C4-C5 -30°; C2-C4-C5-C6 112°; C5-C6-C7-C8 -3°; C10-C11-N12-H23 -156°, 0.21
3: H14-N1-C2-O3 -179°; N1-C2-C4-C5 29°; C2-C4-C5-C6 -110°; C5-C6-C7-C8 -13°; C10-C11-N12-H23 156°, 0.25
4: H14-N1-C2-O3 8°; N1-C2-C4-C5 113°; C2-C4-C5-C6 -123°; C5-C6-C7-C8 173°; C10-C11-N12-H23 28°, 4.28

**NC(=O)C/C=C\c1cccc(N)c1**

1: H14-N1-C2-O3 179°; N1-C2-C4-C5 -87°; C2-C4-C5-C6 -105°; C5-C6-C7-C8 -142°; C10-C11-N12-H23 -31°, 0.00
2: H14-N1-C2-O3 -10°; N1-C2-C4-C5 -80°; C2-C4-C5-C6 99°; C5-C6-C7-C8 -121°; C10-C11-N12-H23 -27°, 3.43
3: H14-N1-C2-O3 167°; N1-C2-C4-C5 79°; C2-C4-C5-C6 -96°; C5-C6-C7-C8 118°; C10-C11-N12-H23 -157°, 3.70
4: H14-N1-C2-O3 -175°; N1-C2-C4-C5 126°; C2-C4-C5-C6 -113°; C5-C6-C7-C8 -129°; C10-C11-N12-H23 -24°, 3.75
5: H14-N1-C2-O3 168°; N1-C2-C4-C5 79°; C2-C4-C5-C6 -97°; C5-C6-C7-C8 -56°; C10-C11-N12-H23 157°, 4.40

**NC(=O)C/C=C\c1cccc(O)c1**

1: H14-N1-C2-O3 180°; N1-C2-C4-C5 -83°; C2-C4-C5-C6 -104°; C5-C6-C7-C8 -142°; C10-C11-O12-H23 179°, 0.00
2: H14-N1-C2-O3 -11°; N1-C2-C4-C5 -36°; C2-C4-C5-C6 -50°; C5-C6-C7-C8 158°; C10-C11-O12-H23 -168°, 2.10
3: H14-N1-C2-O3 175°; N1-C2-C4-C5 21°; C2-C4-C5-C6 -105°; C5-C6-C7-C8 -141°; C10-C11-O12-H23 0°, 4.58
4: H14-N1-C2-O3 -10°; N1-C2-C4-C5 -78°; C2-C4-C5-C6 100°; C5-C6-C7-C8 -120°; C10-C11-O12-H23 180°, 7.82
5: H14-N1-C2-O3 170°; N1-C2-C4-C5 100°; C2-C4-C5-C6 -109°; C5-C6-C7-C8 -96°; C10-C11-O12-H23 -1°, 9.95